Calculated positions (Å), relaxed positions (Å), forces (eV/Å, ±0.009) and work on the way back, half of force times distance (eV), distorted molecules. Atoms in the order of the SMILES, hydrogens last

CC(C)C1=CCC[C@H]1F

C1: at (0.567, -2.290, -0.376); relaxed (0.523, -2.232, -0.390); force (-1.652, 7.497, -0.679); work (0.259)
C2: at (-0.639, -1.236, -0.309); relaxed (-0.589, -1.186, -0.488); force (1.322, -1.235, -5.911); work (0.531)
C3: at (-1.281, -1.102, -1.804); relaxed (-1.095, -1.068, -1.918); force (5.008, -3.897, -1.592); work (0.490)
C4: at (-0.041, -0.010, 0.063); relaxed (-0.131, 0.128, 0.068); force (-1.730, 7.835, -0.530); work (0.617)
C5: at (-0.166, 1.368, -0.612); relaxed (-0.023, 1.312, -0.543); force (2.605, -5.771, 8.944); work (0.656)
C6: at (0.487, 2.340, 0.384); relaxed (0.515, 2.386, 0.363); force (-0.253, 4.313, -2.511); work (0.122)
C7: at (0.453, 1.928, 1.763); relaxed (0.408, 1.742, 1.755); force (-6.314, -5.565, 0.218); work (0.659)
C8: at (0.377, 0.203, 1.508); relaxed (0.350, 0.243, 1.490); force (-1.690, 4.938, -1.375); work (0.134)
F9: at (-0.471, -0.269, 2.418); relaxed (-0.528, -0.390, 2.374); force (-1.306, -1.371, 1.103); work (0.096)
H10: at (1.342, -2.138, -1.027); relaxed (1.382, -1.932, -0.992); force (1.606, 0.955, -1.572); work (0.103)
H11: at (0.156, -3.098, -0.513); relaxed (0.170, -3.196, -0.755); force (-4.194, -8.571, -2.516); work (0.695)
H12: at (0.839, -2.445, 0.542); relaxed (0.856, -2.366, 0.639); force (2.413, -0.093, 5.385); work (0.278)
H13: at (-1.475, -1.601, 0.195); relaxed (-1.415, -1.526, 0.146); force (-0.810, -0.496, 1.854); work (-0.088)
H14: at (-1.846, -0.343, -2.145); relaxed (-1.913, -0.352, -1.994); force (-3.008, 2.617, 0.288); work (0.111)
H15: at (-1.633, -2.114, -2.219); relaxed (-1.453, -2.033, -2.274); force (0.077, 1.462, 0.980); work (0.039)
H16: at (-0.447, -0.859, -2.644); relaxed (-0.294, -0.742, -2.585); force (-0.778, -0.824, 2.078); work (-0.046)
H17: at (-0.268, 1.683, -1.533); relaxed (-0.261, 1.491, -1.582); force (-0.886, 0.863, -4.676); work (0.029)
H18: at (0.004, 3.378, 0.310); relaxed (-0.041, 3.320, 0.287); force (0.201, -1.238, -0.197); work (0.034)
H19: at (1.490, 2.631, 0.045); relaxed (1.553, 2.615, 0.112); force (0.178, -0.506, 0.033); work (0.011)
H20: at (-0.632, 2.131, 2.379); relaxed (-0.540, 2.016, 2.219); force (2.315, -0.547, -2.261); work (0.319)
H21: at (1.021, 2.069, 2.572); relaxed (1.212, 2.025, 2.430); force (3.491, 1.167, 2.029); work (0.164)
H22: at (1.287, -0.199, 1.633); relaxed (1.313, -0.253, 1.634); force (3.405, -1.533, 0.908); work (0.086)

Sum of the work: 5.297 eV. Energy above the relaxed shape: 5.738 eV

CP(C)C=C=CCCC(=O)O

C1: at (-2.061, 0.248, 0.552); relaxed (-2.079, 0.152, 0.520); force (-0.283, -3.765, -0.277); work (0.188)
P2: at (-1.628, 0.951, 2.163); relaxed (-1.634, 0.896, 2.132); force (0.262, 0.133, -0.818); work (0.008)
C3: at (-1.213, -0.602, 2.995); relaxed (-1.252, -0.636, 3.075); force (-3.087, 0.217, 2.923); work (0.173)
C4: at (0.073, 1.476, 1.726); relaxed (0.068, 1.455, 1.792); force (-0.695, 0.871, 5.404); work (0.171)
C5: at (0.714, 1.381, 0.652); relaxed (0.657, 1.428, 0.624); force (1.004, 0.244, -3.507); work (0.026)
C6: at (1.201, 1.370, -0.573); relaxed (1.231, 1.411, -0.553); force (-0.124, -1.193, 2.754); work (0.001)
C7: at (2.046, 0.298, -1.043); relaxed (2.132, 0.309, -1.043); force (2.975, -0.111, -2.161); work (0.127)
C8: at (1.474, -0.349, -2.338); relaxed (1.592, -0.349, -2.311); force (4.450, -1.855, 1.702); work (0.286)
C9: at (0.341, -1.210, -2.019); relaxed (0.365, -1.167, -2.021); force (-0.552, 0.096, 1.369); work (-0.006)
O10: at (0.273, -1.930, -1.010); relaxed (0.237, -1.911, -1.083); force (-0.523, 1.295, -3.012); work (0.132)
O11: at (-0.645, -0.948, -2.945); relaxed (-0.601, -0.998, -2.946); force (5.814, 3.606, -0.385); work (0.038)
H12: at (-2.110, 0.912, -0.266); relaxed (-2.150, 0.934, -0.237); force (-0.373, 1.083, -0.667); work (0.010)
H13: at (-1.355, -0.597, 0.181); relaxed (-1.352, -0.594, 0.201); force (-0.659, 1.446, 0.932); work (0.011)
H14: at (-3.024, -0.347, 0.660); relaxed (-3.059, -0.315, 0.621); force (0.760, 1.088, -0.162); work (0.007)
H15: at (-0.776, -0.402, 3.965); relaxed (-0.771, -0.376, 4.018); force (0.311, 0.373, 0.232); work (0.012)
H16: at (-2.158, -1.188, 3.329); relaxed (-2.182, -1.155, 3.304); force (1.292, 0.929, -1.001); work (0.012)
H17: at (-0.565, -1.210, 2.500); relaxed (-0.598, -1.299, 2.509); force (1.641, -1.722, -1.736); work (0.042)
H18: at (0.589, 1.904, 2.665); relaxed (0.591, 1.909, 2.630); force (-0.582, -0.502, -1.545); work (0.025)
H19: at (1.061, 2.163, -1.198); relaxed (1.067, 2.251, -1.222); force (-0.511, 2.179, -1.511); work (0.112)
H20: at (3.124, 0.708, -1.306); relaxed (3.117, 0.724, -1.263); force (-2.032, -0.563, 0.295); work (0.009)
H21: at (2.253, -0.453, -0.324); relaxed (2.252, -0.444, -0.266); force (-0.195, -0.646, 0.778); work (0.020)
H22: at (2.354, -1.034, -2.700); relaxed (2.335, -1.037, -2.719); force (-1.679, 0.999, 0.353); work (0.011)
H23: at (1.369, 0.407, -3.038); relaxed (1.367, 0.389, -3.079); force (-0.882, 1.007, -1.527); work (0.023)
H24: at (-1.241, -1.523, -2.730); relaxed (-1.329, -1.576, -2.684); force (-6.331, -5.208, 1.568); work (0.453)

Sum of the work: 1.891 eV. Energy above the relaxed shape: 1.869 eV

O=C(C[SiH3])O/N=C/B(O)O

O1: at (-2.074, 0.443, 0.597); relaxed (-2.074, 0.443, 0.597); force (-0.031, -0.024, 0.012); work (0.000)
C2: at (-1.139, 0.993, 0.100); relaxed (-1.139, 0.993, 0.100); force (0.035, 0.036, -0.027); work (0.000)
C3: at (-1.175, 2.227, -0.742); relaxed (-1.175, 2.227, -0.742); force (-0.007, -0.007, 0.011); work (0.000)
Si4: at (-1.400, 1.809, -2.568); relaxed (-1.400, 1.809, -2.568); force (-0.006, -0.014, -0.001); work (0.000)
O5: at (0.164, 0.553, 0.189); relaxed (0.164, 0.553, 0.189); force (-0.021, 0.001, 0.002); work (0.000)
N6: at (0.271, -0.674, 0.870); relaxed (0.271, -0.674, 0.870); force (0.043, -0.012, 0.007); work (0.000)
C7: at (1.495, -1.021, 0.989); relaxed (1.495, -1.021, 0.989); force (-0.026, 0.020, -0.012); work (0.000)
B8: at (1.713, -2.394, 1.726); relaxed (1.713, -2.394, 1.726); force (-0.145, 0.036, -0.013); work (0.000)
O9: at (0.660, -3.113, 2.181); relaxed (0.660, -3.113, 2.181); force (-2.988, 1.445, -0.588); work (0.000)
O10: at (2.985, -2.833, 1.888); relaxed (2.985, -2.833, 1.888); force (0.002, 0.000, -0.002); work (0.000)
H11: at (-0.252, 2.794, -0.628); relaxed (-0.252, 2.794, -0.628); force (-0.005, -0.002, 0.001); work (0.000)
H12: at (-2.020, 2.832, -0.418); relaxed (-2.020, 2.832, -0.418); force (0.010, -0.003, -0.005); work (0.000)
H13: at (-1.453, 3.070, -3.328); relaxed (-1.453, 3.070, -3.328); force (-0.001, 0.008, -0.001); work (0.000)
H14: at (-2.652, 1.057, -2.754); relaxed (-2.652, 1.057, -2.754); force (0.004, 0.006, 0.003); work (0.000)
H15: at (-0.260, 0.999, -3.034); relaxed (-0.260, 0.999, -3.034); force (0.003, 0.000, 0.002); work (0.000)
H16: at (2.290, -0.391, 0.597); relaxed (2.290, -0.391, 0.597); force (0.002, 0.004, -0.005); work (0.000)
H17: at (-0.256, -2.626, 1.975); relaxed (-0.173, -2.671, 1.994); force (3.127, -1.485, 0.606); work (0.169)
H18: at (3.020, -3.676, 2.345); relaxed (3.020, -3.676, 2.345); force (0.004, -0.011, 0.007); work (0.000)

Sum of the work: 0.169 eV. Energy above the relaxed shape: 0.188 eV

CS[C@H]1[C@H]2[C@@H]1[C@@H]2S(C)(=O)=O

C1: at (-2.158, -2.662, -1.930); relaxed (-2.158, -2.662, -1.930); force (-0.023, 0.002, -0.012); work (0.000)
S2: at (-0.714, -2.814, -0.862); relaxed (-0.714, -2.814, -0.862); force (-0.064, 0.112, 0.082); work (0.000)
C3: at (-0.134, -1.139, -0.965); relaxed (-0.134, -1.139, -0.965); force (1.075, -0.819, -1.519); work (0.000)
C4: at (-0.670, -0.114, -0.125); relaxed (-0.759, -0.118, -0.065); force (-6.948, 0.341, 3.316); work (0.408)
C5: at (0.604, -0.621, 0.225); relaxed (0.604, -0.621, 0.225); force (2.042, -0.668, 0.323); work (0.000)
C6: at (0.389, 0.835, -0.035); relaxed (0.389, 0.835, -0.035); force (1.597, 1.061, -0.581); work (0.000)
S7: at (0.436, 1.921, 1.355); relaxed (0.436, 1.921, 1.355); force (-0.185, -0.001, 0.038); work (0.000)
C8: at (2.164, 2.195, 1.587); relaxed (2.164, 2.195, 1.587); force (0.024, -0.003, -0.047); work (0.000)
O9: at (-0.156, 3.164, 0.960); relaxed (-0.156, 3.164, 0.960); force (0.031, -0.044, 0.007); work (0.000)
O10: at (-0.062, 1.205, 2.492); relaxed (-0.062, 1.205, 2.492); force (0.007, -0.004, -0.003); work (0.000)
H11: at (-1.865, -2.350, -2.930); relaxed (-1.865, -2.350, -2.930); force (0.007, 0.000, -0.001); work (0.000)
H12: at (-2.614, -3.647, -1.987); relaxed (-2.614, -3.647, -1.987); force (0.004, 0.004, 0.003); work (0.000)
H13: at (-2.874, -1.958, -1.514); relaxed (-2.874, -1.958, -1.514); force (-0.004, -0.002, 0.006); work (0.000)
H14: at (0.194, -0.831, -1.956); relaxed (0.194, -0.831, -1.956); force (0.168, -0.188, -0.056); work (0.000)
H15: at (-1.646, -0.152, 0.539); relaxed (-1.646, -0.152, 0.539); force (2.186, 0.150, -1.651); work (0.000)
H16: at (0.974, -1.120, 1.102); relaxed (0.974, -1.120, 1.102); force (-0.106, 0.012, 0.043); work (0.000)
H17: at (0.746, 1.311, -0.945); relaxed (0.746, 1.311, -0.945); force (0.221, 0.075, 0.052); work (0.000)
H18: at (2.572, 2.658, 0.691); relaxed (2.572, 2.658, 0.691); force (-0.003, -0.011, 0.012); work (0.000)
H19: at (2.247, 2.875, 2.432); relaxed (2.247, 2.875, 2.432); force (-0.025, -0.010, -0.017); work (0.000)
H20: at (2.652, 1.251, 1.806); relaxed (2.652, 1.251, 1.806); force (-0.003, -0.007, 0.005); work (0.000)

Sum of the work: 0.408 eV. Energy above the relaxed shape: 0.416 eV

C#CC/C=C/C=C/C=C\[SiH3]

C1: at (-4.291, -0.304, -0.786); relaxed (-4.326, -0.261, -0.735); force (-3.147, -2.765, 3.441); work (0.083)
C2: at (-3.639, 0.448, -1.412); relaxed (-3.642, 0.428, -1.448); force (2.871, 2.409, -3.000); work (0.026)
C3: at (-2.742, 1.273, -2.314); relaxed (-2.810, 1.263, -2.311); force (-2.421, -1.819, -0.411); work (0.091)
C4: at (-1.317, 1.148, -2.019); relaxed (-1.351, 1.271, -1.952); force (1.061, 3.350, -1.387); work (0.142)
C5: at (-0.808, 0.578, -0.954); relaxed (-0.797, 0.597, -0.936); force (1.221, -0.369, 0.884); work (0.011)
C6: at (0.597, 0.642, -0.607); relaxed (0.619, 0.641, -0.640); force (-0.352, 2.558, -4.467); work (0.069)
C7: at (1.149, -0.036, 0.327); relaxed (1.191, -0.040, 0.374); force (3.136, -1.815, 3.440); work (0.150)
C8: at (2.601, 0.010, 0.666); relaxed (2.610, 0.009, 0.652); force (-2.470, 3.731, -6.270); work (0.031)
C9: at (3.193, -0.616, 1.577); relaxed (3.237, -0.666, 1.638); force (2.686, -3.401, 5.291); work (0.305)
Si10: at (2.501, -1.765, 2.919); relaxed (2.445, -1.805, 2.875); force (-0.888, -1.040, -1.053); work (0.069)
H11: at (-4.942, -0.855, -0.061); relaxed (-4.935, -0.868, -0.111); force (1.153, 0.816, -1.396); work (0.034)
H12: at (-2.870, 0.916, -3.366); relaxed (-2.924, 0.927, -3.344); force (-0.310, 0.239, 0.687); work (0.017)
H13: at (-3.175, 2.269, -2.284); relaxed (-3.192, 2.287, -2.287); force (0.564, 0.392, -0.041); work (-0.001)
H14: at (-0.690, 1.893, -2.665); relaxed (-0.721, 1.883, -2.588); force (-0.789, -1.775, 1.134); work (0.065)
H15: at (-1.416, 0.038, -0.264); relaxed (-1.424, -0.017, -0.299); force (-0.566, -0.373, 0.217); work (0.009)
H16: at (1.261, 1.247, -1.328); relaxed (1.243, 1.258, -1.279); force (-1.015, -0.756, 1.266); work (0.036)
H17: at (0.608, -0.693, 0.976); relaxed (0.564, -0.654, 1.010); force (-0.667, -0.198, 0.194); work (0.014)
H18: at (3.232, 0.621, -0.084); relaxed (3.194, 0.646, -0.006); force (-1.066, -0.719, 1.211); work (0.058)
H19: at (4.257, -0.484, 1.689); relaxed (4.312, -0.531, 1.709); force (0.326, 0.067, -0.190); work (0.005)
H20: at (2.301, -3.242, 2.361); relaxed (2.288, -3.168, 2.326); force (0.361, 1.459, 0.575); work (0.042)
H21: at (1.136, -1.310, 3.295); relaxed (1.111, -1.320, 3.280); force (0.180, -0.056, 0.049); work (-0.002)
H22: at (3.329, -1.809, 4.140); relaxed (3.308, -1.882, 4.069); force (0.132, 0.065, -0.172); work (0.002)

Sum of the work: 1.255 eV. Energy above the relaxed shape: 1.249 eV